Computed positions (Å), a molecule relaxed and distorted. Atoms in the order of the SMILES, hydrogens last

C=CC[C@H]1CC[C@@H]1[S@@](C)=O

Relaxed:
| atom | x (Å) | y (Å) | z (Å) |
| --- | --- | --- | --- |
| C1 | 2.701 | 1.342 | 2.182 |
| C2 | 2.014 | 0.909 | 1.126 |
| C3 | 0.811 | 1.611 | 0.575 |
| C4 | -0.414 | 0.718 | 0.508 |
| C5 | -1.717 | 1.299 | -0.088 |
| C6 | -1.980 | -0.061 | -0.766 |
| C7 | -0.483 | -0.382 | -0.582 |
| S8 | -0.069 | -2.057 | -0.090 |
| C9 | -0.617 | -2.832 | -1.617 |
| O10 | 1.411 | -2.170 | -0.071 |
| H11 | 2.425 | 2.253 | 2.700 |
| H12 | 3.559 | 0.799 | 2.555 |
| H13 | 2.303 | -0.015 | 0.637 |
| H14 | 0.582 | 2.487 | 1.187 |
| H15 | 1.021 | 1.974 | -0.437 |
| H16 | -0.615 | 0.272 | 1.485 |
| H17 | -1.491 | 2.071 | -0.824 |
| H18 | -2.466 | 1.672 | 0.606 |
| H19 | -2.368 | -0.069 | -1.782 |
| H20 | -2.597 | -0.707 | -0.138 |
| H21 | 0.128 | -0.135 | -1.453 |
| H22 | -0.056 | -2.402 | -2.445 |
| H23 | -0.395 | -3.893 | -1.527 |
| H24 | -1.687 | -2.683 | -1.742 |

2.700 eV higher:
| atom | x (Å) | y (Å) | z (Å) |
| --- | --- | --- | --- |
| C1 | 2.635 | 1.318 | 2.171 |
| C2 | 1.968 | 0.956 | 1.036 |
| C3 | 0.829 | 1.645 | 0.606 |
| C4 | -0.338 | 0.723 | 0.461 |
| C5 | -1.733 | 1.240 | -0.067 |
| C6 | -1.977 | -0.080 | -0.771 |
| C7 | -0.521 | -0.418 | -0.692 |
| S8 | -0.034 | -2.138 | -0.218 |
| C9 | -0.719 | -2.875 | -1.602 |
| O10 | 1.388 | -2.146 | 0.008 |
| H11 | 2.407 | 2.262 | 2.770 |
| H12 | 3.595 | 0.917 | 2.635 |
| H13 | 2.300 | 0.046 | 0.662 |
| H14 | 0.601 | 2.492 | 1.123 |
| H15 | 1.077 | 2.007 | -0.511 |
| H16 | -0.618 | 0.246 | 1.461 |
| H17 | -1.529 | 2.005 | -0.882 |
| H18 | -2.558 | 1.701 | 0.457 |
| H19 | -2.346 | -0.109 | -1.731 |
| H20 | -2.597 | -0.672 | -0.069 |
| H21 | 0.135 | -0.150 | -1.381 |
| H22 | -0.011 | -2.416 | -2.481 |
| H23 | -0.453 | -3.831 | -1.452 |
| H24 | -1.761 | -2.749 | -1.856 |